## Reaction thermochemistry (computed, isolated molecules, 298.15 K, ±0.03 eV)

| reaction | ΔH (eV) | Gibbs energy of reaction (eV) |
| --- | --- | --- |
| CC(C)c1cc(Cl)c(CCl)[nH]1 + hydrogen chloride, Cl → CC(C)c1ccc(CCl)[nH]1 + chlorine, ClCl | 1.214 | 1.192 |